## Heats of reaction (computed, isolated molecules, 298.15 K, ±0.5 to 1 kcal/mol)

reaction,type,reaction enthalpy (kcal/mol),ΔG (kcal/mol)
COC(=O)C1CCCCC1NC(C)=O + ClCl (chlorine) = COC(=O)C1CCCC(Cl)C1NC(C)=O + Cl (hydrogen chloride),chlorination of a saturated carbon,-31.3,-30.9
COC(=O)C1CCCCC1NC(C)=O + ClCl (chlorine) = COC(=O)C1CCCCC1(Cl)NC(C)=O + Cl (hydrogen chloride),chlorination of a saturated carbon,-31.3,-30.2
COC(=O)C1CCCCC1NC(C)=O + C (methane) = CC(=O)NC1CCCCC1C + COC=O (methyl formate),exchange of groups with methane,9.9,7.2
COC(=O)C1CCCCC1NC(C)=O + O (water) = CC(=O)O (acetic acid) + COC(=O)C1CCCCC1N,hydrolysis of the C(=O)-N bond,5.3,3.7
CC(C)C1COC(C(C)(C)C)C1 + C (methane) = CC1COC(C(C)(C)C)C1 + CCC (propane),exchange of groups with methane,4.3,2.4
CC(C)C1COC(C(C)(C)C)C1 + ClCl (chlorine) = CC(CCl)C1COC(C(C)(C)C)C1 + Cl (hydrogen chloride),chlorination of a saturated carbon,-28.8,-28.1
CC(C)C1COC(C(C)(C)C)C1 + ClCl (chlorine) = CC(C)C1COC(C(C)(C)CCl)C1 + Cl (hydrogen chloride),chlorination of a saturated carbon,-28.9,-27.8
O=C(Nc1nnn[nH]1)c1ccnc(CCO)n1 = O=CCc1nccc(C(=O)Nc2nnn[nH]2)n1 + [H][H] (hydrogen),loss of hydrogen from the alcohol,20.0,10.8
O=C(Nc1nnn[nH]1)c1ccnc(CCO)n1 + ClCl (chlorine) = O=C(Nc1nnn[nH]1)c1nc(CCO)ncc1Cl + Cl (hydrogen chloride),chlorination of the aromatic ring,-22.1,-21.6
O=C(Nc1nnn[nH]1)c1ccnc(CCO)n1 + O[N+](=O)[O-] (nitric acid) = O=C(Nc1nnn[nH]1)c1cc([N+](=O)[O-])nc(CCO)n1 + O (water),nitration of the aromatic ring with nitric acid,-23.7,-22.6
O=C(Nc1nnn[nH]1)c1ccnc(CCO)n1 + ClCl (chlorine) = O=C(Nc1nnn[nH]1)c1cc(Cl)nc(CCO)n1 + Cl (hydrogen chloride),chlorination of the aromatic ring,-28.3,-27.8
N#CC=CCC(N)=O + [H][H] (hydrogen) = N#CCCCC(N)=O,hydrogenation of the C=C bond,-29.6,-21.0
N#CC=CCC(N)=O + O (water) = N#CC(O)CCC(N)=O,addition of water to the C=C bond,-7.5,4.1
N#CC=CCC(N)=O + Br (hydrogen bromide) = N#CC(Br)CCC(N)=O,addition of hydrogen bromide to the C=C bond,-12.1,-1.4
N#CC=CCC(N)=O + Cl (hydrogen chloride) = N#CCC(Cl)CC(N)=O,addition of hydrogen chloride to the C=C bond,-14.2,-3.5
CSCC(C)C(=O)O + C (methane) = CCC(=O)O (propionic acid) + CCSC,exchange of groups with methane,3.2,0.6
CSCC(C)C(=O)O + ClCl (chlorine) = CSCC(C)(Cl)C(=O)O + Cl (hydrogen chloride),chlorination of a saturated carbon,-27.9,-26.8
CSCC(C)C(=O)O + C (methane) = CC(C)C(=O)O + CSC (dimethyl sulfide),exchange of groups with methane,2.9,1.1
CSCC(C)C(=O)O + CN (methylamine) = CNC(=O)C(C)CSC + O (water),condensation of the acid with methylamine,-7.8,-7.1